**Bond dissociation enthalpies of C#CC1CCCNC1, calculated (gas phase, 298.15 K, from a machine-learned potential, ±0.5 kcal/mol)**

bond: radicals formed | bond dissociation enthalpy (kcal/mol)
C-H: [C]#CC1CCCNC1 + hydrogen atom, [H] | 133.0
C-C: [C]#C + [CH]1CCCNC1 | 125.8
C-H: C#CC1[CH]CCNC1 + hydrogen atom, [H] | 100.1
C-H: C#CC1C[CH]CNC1 + hydrogen atom, [H] | 100.1
N-H: C#CC1CCC[N]C1 + hydrogen atom, [H] | 95.7
C-H: C#CC1[CH]NCCC1 + hydrogen atom, [H] | 93.4
C-H: C#CC1CC[CH]NC1 + hydrogen atom, [H] | 92.2
C-H: C#C[C]1CCCNC1 + hydrogen atom, [H] | 88.4